Calculated tautomers (isolated molecules, 298.15 K, ±1.4 kJ/mol):

tautomer A: tautomer B; ΔH (A to B) (kJ/mol); ΔG (A to B) (kJ/mol)
- Fc1cnc(Br)[nH]1: Fc1c[nH]c(Br)n1; -18; -18